**Enthalpies of homolysis of FC(F)n1cnnc1, computed (gas phase, 298.15 K, machine-learned potential, ±1.9 kJ/mol)**

{"bond": "C-N", "radicals_formed": "F[CH]F + C1=NN=C[N]1", "enthalpy_of_homolysis_kj_per_mol": 379}
{"bond": "C-H", "radicals_formed": "F[C](F)n1cnnc1 + [H] (hydrogen atom)", "enthalpy_of_homolysis_kj_per_mol": 424}
{"bond": "C-F", "radicals_formed": "[F] (fluorine atom) + F[CH]n1cnnc1", "enthalpy_of_homolysis_kj_per_mol": 492}
{"bond": "C-H", "radicals_formed": "FC(F)n1[c]nnc1 + [H] (hydrogen atom)", "enthalpy_of_homolysis_kj_per_mol": 493}